# Calculated effects of one substituent (isolated molecules, 298.15 K, machine-learned potential, ±0.02 eV)

## Bond dissociation enthalpy

substituent: molecule; product; bond dissociation enthalpy (eV)
- hydroxymethyl: O=C(OCC(F)(F)F)c1cccc(CO)c1; O=C(OCC(F)(F)F)c1[c]ccc(CO)c1 + [H]; 4.953
- formyl: O=Cc1cccc(C(=O)OCC(F)(F)F)c1; O=Cc1cc[c]c(C(=O)OCC(F)(F)F)c1 + [H]; 4.954
- ethyl: CCc1cccc(C(=O)OCC(F)(F)F)c1; CCc1cc[c]c(C(=O)OCC(F)(F)F)c1 + [H]; 4.955
- ethynyl: C#Cc1cccc(C(=O)OCC(F)(F)F)c1; C#Cc1cc[c]c(C(=O)OCC(F)(F)F)c1 + [H]; 4.960
- cyano: N#Cc1cccc(C(=O)OCC(F)(F)F)c1; N#Cc1cc[c]c(C(=O)OCC(F)(F)F)c1 + [H]; 4.967
- methylthio: CSc1cccc(C(=O)OCC(F)(F)F)c1; CSc1cc[c]c(C(=O)OCC(F)(F)F)c1 + [H]; 4.973
- chloro: O=C(OCC(F)(F)F)c1cccc(Cl)c1; O=C(OCC(F)(F)F)c1[c]ccc(Cl)c1 + [H]; 4.976
- acetamido: CC(=O)Nc1cccc(C(=O)OCC(F)(F)F)c1; CC(=O)Nc1cc[c]c(C(=O)OCC(F)(F)F)c1 + [H]; 4.977

## Proton affinity

substituent: molecule; product; proton affinity (eV)
- hydroxy: O=C(CO)c1cccc(O)c1; OCC(=[OH+])c1cccc(O)c1; 8.569
- trifluoromethyl: O=C(CO)c1cccc(C(F)(F)F)c1; OCC(=[OH+])c1cccc(C(F)(F)F)c1; 8.732
- formyl: O=Cc1cccc(C(=O)CO)c1; O=Cc1cccc(C(=[OH+])CO)c1; 8.819
- acetyl: CC(=O)c1cccc(C(=O)CO)c1; CC(=O)c1cccc(C(=[OH+])CO)c1; 8.924
- phenyl: O=C(CO)c1cccc(-c2ccccc2)c1; OCC(=[OH+])c1cccc(-c2ccccc2)c1; 9.068
- cyclopropyl: O=C(CO)c1cccc(C2CC2)c1; OCC(=[OH+])c1cccc(C2CC2)c1; 9.086
- benzyl: O=C(CO)c1cccc(Cc2ccccc2)c1; OCC(=[OH+])c1cccc(Cc2ccccc2)c1; 9.093
- isopropyl: CC(C)c1cccc(C(=O)CO)c1; CC(C)c1cccc(C(=[OH+])CO)c1; 9.094

- cyano: CCC(O)C(=O)OCC#N; CCC([OH2+])C(=O)OCC#N; 8.140
- trifluoromethyl: CCC(O)C(=O)OCC(F)(F)F; CCC([OH2+])C(=O)OCC(F)(F)F; 8.198
- chloro: CCC(O)C(=O)OCCl; CCC([OH2+])C(=O)OCCl; 8.224
- bromo: CCC(O)C(=O)OCBr; CCC([OH2+])C(=O)OCBr; 8.233
- formyl: CCC(O)C(=O)OCC=O; CCC([OH2+])C(=O)OCC=O; 8.500
- acetoxy: CCC(O)C(=O)OCOC(C)=O; CCC([OH2+])C(=O)OCOC(C)=O; 8.531
- benzyl: CCC(O)C(=O)OCCc1ccccc1; CCC([OH2+])C(=O)OCCc1ccccc1; 8.578
- acetyl: CCC(O)C(=O)OCC(C)=O; CCC([OH2+])C(=O)OCC(C)=O; 8.725